Isomers, computed (gas phase, 298.15 K):

C9H17NO2 (±2 kJ/mol)

isomer	enthalpy above the lowest of these (kJ/mol)
C=C(C)CC(=O)C[C@@H](O)N(C)C	44.1
NC[C@@H](O)CC(=O)CC1CCC1	39.1
CC(=O)C[C@@](N)(O)CC1CCC1	0.0

C6H8F2O2 (±0.8 kJ/mol)

isomer	enthalpy above the lowest of these (kJ/mol)
CCC(=O)/C=C(/O)C(F)F	34.8
CCC(=O)/C=C(\O)C(F)F	0.0